Bond strengths, calculated (isolated molecules, 298.15 K, from a machine-learned potential, ±2 kJ/mol)

C#Cc1cccc(CCC(C)=O)c1

| bond | radicals formed | bond dissociation enthalpy (kJ/mol) |
| --- | --- | --- |
| C-C | [C]#C + CC(=O)CCc1c[c]ccc1 | 584.8 |
| C-H | [C]#Cc1cccc(CCC(C)=O)c1 + [H] (hydrogen atom) | 544.8 |
| C-H | C#Cc1[c]ccc(CCC(C)=O)c1 + [H] (hydrogen atom) | 477.4 |
| C-H | C#Cc1[c]c(CCC(C)=O)ccc1 + [H] (hydrogen atom) | 474.8 |
| C-H | C#Cc1cc[c]c(CCC(C)=O)c1 + [H] (hydrogen atom) | 471.9 |
| C-H | C#Cc1c[c]cc(CCC(C)=O)c1 + [H] (hydrogen atom) | 471.7 |
| C-C | C#Cc1c[c]ccc1 + [CH2]CC(C)=O | 433.3 |
| C-H | C#Cc1cccc(CCC([CH2])=O)c1 + [H] (hydrogen atom) | 403.4 |
| C-H | C#Cc1cccc(C[CH]C(C)=O)c1 + [H] (hydrogen atom) | 385.1 |
| C-H | C#Cc1cccc([CH]CC(C)=O)c1 + [H] (hydrogen atom) | 372.3 |
| C-C | C#Cc1cccc(CC[C]=O)c1 + [CH3] (methyl radical) | 355.3 |
| C-C | C#Cc1cccc(C[CH2])c1 + C[C]=O (acetyl radical) | 354.0 |
| C-C | C#Cc1cccc([CH2])c1 + [CH2]C(C)=O | 304.7 |

N#Cc1cccc2cc(C=O)[nH]c12

| bond | radicals formed | bond dissociation enthalpy (kJ/mol) |
| --- | --- | --- |
| C-C | [C]#N + O=Cc1cc2ccc[c]c2[nH]1 | 565.9 |
| C-H | N#Cc1cccc2[c]c(C=O)[nH]c12 + [H] (hydrogen atom) | 504.6 |
| C-H | N#Cc1[c]ccc2cc(C=O)[nH]c12 + [H] (hydrogen atom) | 480.4 |
| C-H | N#Cc1c[c]cc2cc(C=O)[nH]c12 + [H] (hydrogen atom) | 476.7 |
| C-H | N#Cc1cc[c]c2cc(C=O)[nH]c12 + [H] (hydrogen atom) | 475.8 |
| C-C | N#Cc1cccc2c[c][nH]c12 + [CH]=O (formyl radical) | 450.6 |
| N-H | N#Cc1cccc2c1[N]C(C=O)=C2 + [H] (hydrogen atom) | 412.3 |
| C-H | N#Cc1cccc2cc([C]=O)[nH]c12 + [H] (hydrogen atom) | 387.7 |

CC(Cc1ccccc1)C(=O)O

| bond | radicals formed | bond dissociation enthalpy (kJ/mol) |
| --- | --- | --- |
| C-H | CC(Cc1cc[c]cc1)C(=O)O + [H] (hydrogen atom) | 472.1 |
| C-H | CC(Cc1c[c]ccc1)C(=O)O + [H] (hydrogen atom) | 470.7 |
| C-H | CC(Cc1[c]cccc1)C(=O)O + [H] (hydrogen atom) | 469.8 |
| O-H | CC(Cc1ccccc1)C([O])=O + [H] (hydrogen atom) | 458.2 |
| C-O | CC([C]=O)Cc1ccccc1 + [OH] (hydroxyl radical) | 457.0 |
| C-C | [CH2]C(C)C(=O)O + [c]1ccccc1 (phenyl radical) | 434.0 |
| C-H | [CH2]C(Cc1ccccc1)C(=O)O + [H] (hydrogen atom) | 428.2 |
| C-C | C[CH]Cc1ccccc1 + O=[C]O | 384.7 |
| C-H | C[C](Cc1ccccc1)C(=O)O + [H] (hydrogen atom) | 377.3 |
| C-H | CC([CH]c1ccccc1)C(=O)O + [H] (hydrogen atom) | 374.0 |
| C-C | [CH3] (methyl radical) + O=C(O)[CH]Cc1ccccc1 | 351.7 |
| C-C | C[CH]C(=O)O + [CH2]c1ccccc1 (benzyl radical) | 294.4 |

C#CN1CCN(C=C)CC1

| bond | radicals formed | bond dissociation enthalpy (kJ/mol) |
| --- | --- | --- |
| C-N | [C]#C + C=CN1CC[N]CC1 | 481.5 |
| C-H | [C]#CN1CCN(C=C)CC1 + [H] (hydrogen atom) | 476.4 |
| C-H | [CH]=CN1CCN(C#C)CC1 + [H] (hydrogen atom) | 470.1 |
| C-H | C#CN1CCN([C]=C)CC1 + [H] (hydrogen atom) | 449.7 |
| C-N | C#CN1CC[N]CC1 + [CH]=C (vinyl radical) | 403.7 |
| C-H | C#CN1[CH]CN(C=C)CC1 + [H] (hydrogen atom) | 396.7 |
| C-H | C#CN1C[CH]N(C=C)CC1 + [H] (hydrogen atom) | 389.4 |

COC1CCN(C(=O)O)C1

| bond | radicals formed | bond dissociation enthalpy (kJ/mol) |
| --- | --- | --- |
| C-O | COC1CCN([C]=O)C1 + [OH] (hydroxyl radical) | 456.2 |
| O-H | COC1CCN(C([O])=O)C1 + [H] (hydrogen atom) | 456.0 |
| C-H | COC1[CH]CN(C(=O)O)C1 + [H] (hydrogen atom) | 420.0 |
| C-N | COC1CC[N]C1 + O=[C]O | 407.5 |
| C-H | CO[C]1CCN(C(=O)O)C1 + [H] (hydrogen atom) | 402.9 |
| C-H | [CH2]OC1CCN(C(=O)O)C1 + [H] (hydrogen atom) | 402.1 |
| C-H | COC1C[CH]N(C(=O)O)C1 + [H] (hydrogen atom) | 391.0 |
| C-H | COC1[CH]N(C(=O)O)CC1 + [H] (hydrogen atom) | 384.3 |
| C-O | C[O] (methoxy radical) + O=C(O)N1C[CH]CC1 | 361.1 |
| C-O | [CH3] (methyl radical) + [O]C1CCN(C(=O)O)C1 | 353.4 |

c1cc(Cc2cnc(CC3CCCCC3)cn2)c2nc[nH]c2c1

| bond | radicals formed | bond dissociation enthalpy (kJ/mol) |
| --- | --- | --- |
| C-H | [c]1nc2c(Cc3cnc(CC4CCCCC4)cn3)cccc2[nH]1 + [H] (hydrogen atom) | 484.7 |
| C-H | [c]1ccc(Cc2cnc(CC3CCCCC3)cn2)c2nc[nH]c12 + [H] (hydrogen atom) | 475.3 |
| C-H | [c]1ccc2[nH]cnc2c1Cc1cnc(CC2CCCCC2)cn1 + [H] (hydrogen atom) | 472.7 |
| C-H | [c]1cc(Cc2cnc(CC3CCCCC3)cn2)c2nc[nH]c2c1 + [H] (hydrogen atom) | 469.7 |
| C-H | [c]1nc(CC2CCCCC2)cnc1Cc1cccc2[nH]cnc12 + [H] (hydrogen atom) | 447.7 |
| C-H | [c]1nc(Cc2cccc3[nH]cnc23)cnc1CC1CCCCC1 + [H] (hydrogen atom) | 444.4 |
| C-C | [c]1cnc(Cc2cccc3[nH]cnc23)cn1 + [CH2]C1CCCCC1 | 418.7 |
| N-H | C1=Nc2c(Cc3cnc(CC4CCCCC4)cn3)cccc2[N]1 + [H] (hydrogen atom) | 414.8 |
| C-H | [CH]1CCC(Cc2cnc(Cc3cccc4[nH]cnc34)cn2)CC1 + [H] (hydrogen atom) | 414.3 |
| C-H | [CH]1CCCC(Cc2cnc(Cc3cccc4[nH]cnc34)cn2)C1 + [H] (hydrogen atom) | 413.7 |
| C-H | [CH]1CCCCC1Cc1cnc(Cc2cccc3[nH]cnc23)cn1 + [H] (hydrogen atom) | 412.4 |
| C-H | c1cc(Cc2cnc(C[C]3CCCCC3)cn2)c2nc[nH]c2c1 + [H] (hydrogen atom) | 408.7 |
| C-C | [c]1cccc2[nH]cnc12 + [CH2]c1cnc(CC2CCCCC2)cn1 | 396.4 |
| C-H | [CH](c1cnc(Cc2cccc3[nH]cnc23)cn1)C1CCCCC1 + [H] (hydrogen atom) | 369.9 |
| C-C | [CH2]c1cccc2[nH]cnc12 + [c]1cnc(CC2CCCCC2)cn1 | 365.7 |
| C-H | [CH](c1cnc(CC2CCCCC2)cn1)c1cccc2[nH]cnc12 + [H] (hydrogen atom) | 350.1 |
| C-C | [CH2]c1cnc(Cc2cccc3[nH]cnc23)cn1 + [CH]1CCCCC1 | 326.0 |

CC(C)(C)c1ccc2nc(C=O)[nH]c2c1

| bond | radicals formed | bond dissociation enthalpy (kJ/mol) |
| --- | --- | --- |
| C-H | CC(C)(C)c1c[c]c2nc(C=O)[nH]c2c1 + [H] (hydrogen atom) | 479.1 |
| C-H | CC(C)(C)c1[c]c2[nH]c(C=O)nc2cc1 + [H] (hydrogen atom) | 471.4 |
| C-H | CC(C)(C)c1[c]cc2nc(C=O)[nH]c2c1 + [H] (hydrogen atom) | 467.7 |
| N-H | CC(C)(C)c1ccc2c(c1)[N]C(C=O)=N2 + [H] (hydrogen atom) | 437.2 |
| C-C | CC(C)(C)c1ccc2n[c][nH]c2c1 + [CH]=O (formyl radical) | 435.9 |
| C-H | [CH2]C(C)(C)c1ccc2nc(C=O)[nH]c2c1 + [H] (hydrogen atom) | 429.2 |
| C-C | C[C](C)C (tert-butyl radical) + O=Cc1nc2cc[c]cc2[nH]1 | 414.1 |
| C-H | CC(C)(C)c1ccc2nc([C]=O)[nH]c2c1 + [H] (hydrogen atom) | 395.6 |
| C-C | [CH3] (methyl radical) + C[C](C)c1ccc2nc(C=O)[nH]c2c1 | 314.2 |

CS(=O)(=O)COC(=N)CF

| bond | radicals formed | bond dissociation enthalpy (kJ/mol) |
| --- | --- | --- |
| C-F | [CH2]C(=N)OCS(C)(=O)=O + [F] (fluorine atom) | 440.1 |
| C-H | [CH2]S(=O)(=O)COC(=N)CF + [H] (hydrogen atom) | 436.3 |
| N-H | CS(=O)(=O)COC(=[N])CF + [H] (hydrogen atom) | 433.7 |
| C-O | CS(=O)(=O)C[O] + N=[C]CF | 416.9 |
| C-H | CS(=O)(=O)[CH]OC(=N)CF + [H] (hydrogen atom) | 413.9 |
| C-C | CS(=O)(=O)CO[C]=N + [CH2]F | 404.2 |
| C-H | CS(=O)(=O)COC(=N)[CH]F + [H] (hydrogen atom) | 393.0 |
| C-O | [CH2]S(C)(=O)=O + N=C([O])CF | 342.1 |
| C-S | [CH3] (methyl radical) + N=C(CF)OC[S](=O)=O | 296.4 |
| C-S | C[S](=O)=O + [CH2]OC(=N)CF | 281.1 |